Computed deprotonation enthalpies (gas phase, 298.15 K, from a machine-learned potential, ±0.02 eV)

O=CC1CCCC(Br)O1:

ion formed: atom, deprotonation enthalpy (eV)
- O=C[C-]1CCCC(Br)O1: C, 15.490

O=CC1CCCC(C(F)(F)F)O1:

- O=C[C-]1CCCC(C(F)(F)F)O1: C, 15.478

O=CC1CCCC(C2CC2)O1:

- O=C[C-]1CCCC(C2CC2)O1: C, 15.775